# Proton affinities of CNC1CCCCCO1, computed (isolated molecules, 298.15 K, ±2 kJ/mol)

| ion formed | atom | proton affinity (kJ/mol) |
| --- | --- | --- |
| C[NH2+]C1CCCCCO1 | N | 950 |